## Electron affinities of radicals, calculated (gas phase, 298.15 K, machine-learned potential, ±2 kJ/mol)

| radical | anion | electron affinity (kJ/mol) |
| --- | --- | --- |
| CC(=O)NC1CCCC(N(C)C)[N]1 | CC(=O)NC1CCCC(N(C)C)[N-]1 | 142 |
| [CH2]C(=O)NC1CCCC(Cl)N1 | [CH2-]C(=O)NC1CCCC(Cl)N1 | 172 |
| [CH2]C(=O)NC1CCCC(N(C)C)N1 | [CH2-]C(=O)NC1CCCC(N(C)C)N1 | 172 |
| CC(=O)[N]C1CCCC(N(C)C)N1 | CC(=O)[N-]C1CCCC(N(C)C)N1 | 284 |
| CC(=O)[N]C1CCCC(Cl)N1 | CC(=O)[N-]C1CCCC(Cl)N1 | 286 |